**Geometry (calculated, gas phase, Å, at the energy minimum)**

17
C6H7F2NS
F -1.48 -0.07 2.55
C -0.98 -0.34 0.28
C 0.99 -0.61 -1.51
C -0.04 0.87 0.14
N -1.03 2.56 -1.60
C -0.93 -0.95 1.67
H -1.46 -1.89 1.74
C -0.61 1.83 -0.82
S -0.47 -1.55 -0.98
F 0.35 -1.15 2.07
H 1.81 -1.30 -1.69
H 1.80 -0.18 0.44
H 1.95 1.17 -0.70
H 0.76 -0.07 -2.43
H -2.02 -0.06 0.11
H 0.06 1.38 1.10
C 1.31 0.35 -0.37

Structure: N#C[C@@H]1CCS[C@H]1C(F)F

33
C14H10F2N4O3
C -1.32 -3.88 1.32
C 0.31 0.63 1.98
F 1.60 1.52 -2.72
N -0.86 -2.66 0.90
H -0.61 -0.65 -4.70
H -0.90 1.11 -4.64
N -2.08 -5.68 2.27
C 0.84 2.08 0.07
O -0.90 -1.69 2.94
C 0.33 1.26 -2.28
C -0.15 -0.11 -0.27
C 1.36 3.32 -0.36
C -1.71 -4.38 2.52
N 1.78 4.01 1.92
H 0.28 0.46 3.05
C 0.81 1.84 1.46
H 1.28 2.68 3.40
H 0.77 0.47 -4.75
O -1.44 -4.80 0.37
C 1.80 4.22 0.58
C -0.67 -1.59 1.75
N -1.95 -6.00 1.08
H 1.42 3.57 -1.41
H 2.20 5.17 0.27
O -0.17 0.19 -2.92
F -0.37 2.38 -2.60
C -0.16 -0.34 1.13
H -0.54 -0.84 -0.96
C 0.34 1.06 -0.79
H -0.59 -2.59 -0.07
C -0.23 0.30 -4.35
C 1.30 2.86 2.33
H -1.75 -3.93 3.49

Structure: COC(F)(F)c1cc(C(=O)Nc2cnno2)cc2cnccc12

23
C6H11F3N2O
C 0.51 -0.30 0.05
H -1.68 2.29 -1.01
N -0.50 -0.18 -0.86
H -2.54 -0.05 -1.17
C -3.31 2.10 0.39
F 2.03 -3.04 0.75
F 3.36 -2.79 -0.92
F 4.13 -2.67 1.09
C 2.85 -0.86 0.33
H -3.38 3.17 0.60
H 2.62 -0.56 1.35
C -1.82 0.24 -0.40
H -4.07 1.86 -0.36
N 1.76 -0.47 -0.51
H -1.17 1.98 0.65
O 0.33 -0.27 1.25
C 3.09 -2.35 0.32
H -2.04 -0.33 0.49
C -1.92 1.73 -0.11
H 1.79 -0.80 -1.47
H -3.55 1.57 1.30
H -0.24 0.11 -1.79
H 3.78 -0.38 0.02

Structure: CCCNC(=O)NCC(F)(F)F

14
C6H6O2
C 0.14 -1.56 -1.47
C 0.60 0.62 1.43
H 0.55 2.69 2.21
H 1.43 0.86 0.76
H 1.06 0.23 2.35
C -0.32 -0.39 0.82
H 0.69 -2.49 -1.57
O -1.29 2.08 1.69
H -1.24 -0.62 1.36
H -0.91 0.01 -2.56
O -0.17 -1.39 -3.81
C -0.08 -1.00 -0.31
C -0.10 1.90 1.80
C -0.35 -0.93 -2.71

Structure: O=CC=C=CCC=O

26
C10H13NOS
N 0.29 2.06 0.39
O 1.13 -0.27 -1.32
C -0.70 -1.43 -0.21
C -2.30 3.15 0.43
H 1.92 -4.01 0.98
H 1.79 0.83 1.16
H -0.59 0.30 -2.31
H 2.61 -2.07 -0.41
C -0.31 1.61 -0.63
H 0.82 1.36 -2.43
C 0.24 0.74 -1.75
C 1.70 1.76 0.60
S -2.00 2.03 -0.93
H -3.34 3.46 0.36
H 2.12 2.56 1.21
H -1.64 4.01 0.36
H -2.12 2.64 1.37
H -2.13 -2.64 0.83
H -1.45 -0.72 -0.53
C 1.18 -3.29 0.65
H 2.27 1.66 -0.31
C 0.64 -1.28 -0.56
C -0.15 -3.45 1.00
C 1.58 -2.21 -0.12
H -0.46 -4.29 1.60
C -1.09 -2.52 0.57

Structure: C/N=C(\COc1ccccc1)SC

38
C9H17N5O4S3
C 1.53 1.85 0.40
O 1.64 -0.46 -1.48
O -0.29 -1.91 -0.93
H 3.22 -1.78 3.10
S 0.93 -0.38 2.01
H 1.89 -2.92 2.89
H 2.06 2.27 1.26
H -2.40 1.13 0.53
H 1.55 -2.09 0.54
C -1.94 0.25 0.07
C -0.52 0.67 -0.36
C 2.09 -1.50 1.27
C 0.37 1.00 0.89
N -3.06 -1.44 -1.41
C -2.85 -0.18 -1.03
N -4.23 -0.23 -2.66
C -0.40 -0.40 -3.06
H 0.17 2.16 2.52
H 2.22 1.25 -0.18
S 0.21 -0.65 -1.41
H 0.54 3.77 0.15
H -1.15 1.25 2.24
H 1.62 3.33 -1.19
O -0.26 -1.11 2.37
H -0.13 -1.34 -3.55
N -3.59 0.60 -1.80
C 2.67 -2.38 2.38
H -2.59 -2.28 -1.10
S -0.51 2.22 -1.32
H 3.35 -3.09 1.93
H 0.12 0.44 -3.50
C 0.92 2.95 -0.46
H -1.47 -0.26 -3.08
H -1.86 -0.55 0.80
O 1.65 0.33 3.04
H 2.85 -0.91 0.77
N -3.92 -1.46 -2.44
N -0.43 1.81 1.79

Structure: CCS(=O)(=O)[C@@]1(N)CCS[C@@]1(Cc1nnn[nH]1)S(C)(=O)=O